Calculated positions (Å) and forces (kJ/mol/Å, ±0.9), distorted molecules. Atoms in the order of the SMILES, hydrogens last

C=C/C=C(/C(=O)c1ccc(Cl)cc1)S(C)(=O)=O:

Energy above the relaxed shape: 164.6 kJ/mol

atom x y z Fx Fy Fz
C1 -1.774 -0.418 3.441 -0.1 -1.9 0.6
C2 -1.004 0.446 2.764 16.8 -5.9 6.9
C3 -0.386 0.038 1.517 -46.9 12.1 71.1
C4 0.439 0.714 0.694 -179.6 35.2 126.0
C5 0.826 0.011 -0.448 1118.8 77.1 -155.8
O6 2.269 0.078 -0.648 -621.0 -16.5 100.1
C7 0.191 -0.746 -1.407 -255.1 -78.2 -78.2
C8 -1.173 -0.484 -1.528 -66.5 -41.9 -54.7
C9 -1.945 -1.188 -2.443 -11.6 8.3 -2.9
C10 -1.341 -2.164 -3.224 -15.1 1.6 -3.4
Cl11 -2.297 -3.052 -4.356 3.6 2.1 4.7
C12 0.019 -2.438 -3.120 13.7 17.5 13.1
C13 0.783 -1.719 -2.216 31.4 -14.5 -11.3
S14 0.909 2.414 0.884 38.3 27.7 -32.7
C15 2.569 2.348 1.470 -0.3 -3.3 3.9
O16 0.908 2.970 -0.435 -8.5 -2.3 13.0
O17 0.101 3.011 1.907 -1.4 -17.0 -3.8
H18 -1.947 -1.421 3.073 -0.1 -1.6 0.1
H19 -2.243 -0.141 4.372 -3.1 1.6 0.6
H20 -0.837 1.448 3.126 -0.2 -1.3 -0.6
H21 -0.613 -0.981 1.215 -8.6 4.8 -1.8
H22 -1.633 0.288 -0.927 0.7 -1.9 1.8
H23 -2.999 -0.983 -2.556 -0.2 -1.1 -1.6
H24 0.462 -3.199 -3.744 2.0 1.2 1.7
H25 1.844 -1.897 -2.125 -0.1 -0.6 6.6
H26 2.896 3.384 1.535 -3.1 1.5 1.3
H27 3.162 1.785 0.756 -4.1 -3.3 -2.7
H28 2.572 1.881 2.452 0.1 0.9 -1.8

O=C(/C=C(\O)c1ccncc1)COC(F)(F)F:

Energy above the relaxed shape: 37.9 kJ/mol

atom x y z Fx Fy Fz
O1 -1.292 -0.341 2.624 -2.1 0.3 3.0
C2 -1.091 0.427 1.674 2.6 -8.4 4.5
C3 -0.308 0.078 0.525 -72.5 -421.8 478.3
C4 0.263 -1.162 0.447 -2.2 -8.8 11.1
O5 0.115 -2.065 1.402 0.5 -0.4 -1.4
C6 1.076 -1.621 -0.694 0.4 -1.3 -1.1
C7 1.416 -2.967 -0.808 -1.3 2.4 0.6
C8 2.172 -3.376 -1.900 1.0 -2.3 -0.9
N9 2.605 -2.552 -2.856 -0.8 1.2 1.4
C10 2.279 -1.262 -2.733 0.0 -0.2 -0.2
C11 1.526 -0.751 -1.685 -0.4 -0.3 1.4
C12 -1.734 1.790 1.779 -0.9 -3.0 1.5
O13 -1.377 2.587 0.649 1.0 0.6 -2.9
C14 -1.929 3.810 0.625 1.6 -3.3 0.2
F15 -1.589 4.541 1.691 0.1 0.3 -0.6
F16 -3.264 3.765 0.600 -1.1 -0.2 0.3
F17 -1.511 4.430 -0.461 0.8 0.3 0.1
H18 -0.205 0.703 -0.176 74.4 440.0 -495.5
H19 -0.456 -1.643 2.098 0.2 0.7 -0.4
H20 1.095 -3.678 -0.063 0.1 -0.3 0.2
H21 2.444 -4.417 -2.010 -0.1 0.9 -0.2
H22 2.642 -0.603 -3.510 0.1 0.0 -0.4
H23 1.316 0.307 -1.648 -1.6 2.7 0.5
H24 -1.392 2.259 2.701 0.2 0.7 0.2
H25 -2.814 1.655 1.825 0.0 0.3 0.0

COCCOC(=N)CC#N:

Energy above the relaxed shape: 1051.5 kJ/mol

atom x y z Fx Fy Fz
C1 -1.702 -2.948 1.021 -1491.4 -795.0 -108.1
O2 -0.873 -2.151 0.953 1322.8 981.0 -251.6
C3 -0.915 -0.914 1.566 320.1 127.6 -41.0
C4 0.407 0.140 1.017 -603.2 -1106.5 665.0
O5 0.126 0.469 -0.076 -432.4 585.8 -1396.2
C6 0.962 1.350 -0.605 377.0 15.5 17.0
N7 2.093 1.655 0.027 -1812.3 -1602.0 1275.9
C8 0.630 1.635 -2.040 12.6 -277.7 -131.8
C9 1.528 2.413 -2.751 798.6 889.3 -411.0
N10 2.325 3.277 -3.264 -559.2 -632.3 346.0
H11 -2.877 -2.454 0.808 163.2 -50.9 -63.0
H12 -2.086 -3.182 1.933 -9.7 -172.1 347.1
H13 -1.763 -3.813 0.347 85.7 25.4 9.5
H14 -0.720 -1.059 2.647 -91.3 47.0 -32.1
H15 -1.758 -0.383 1.151 -79.4 22.1 75.4
H16 1.187 -0.357 0.977 737.7 -505.6 85.7
H17 0.426 0.731 1.686 26.9 808.6 832.9
H18 2.523 2.111 -0.401 1485.7 1572.2 -1453.0
H19 -0.295 2.067 -2.251 -192.7 48.7 33.8
H20 0.683 0.757 -2.802 -59.0 19.0 199.4

O=C(O)[C@H]1O[C@H]1[C@H]1CO1:

Energy above the relaxed shape: 29.5 kJ/mol

atom x y z Fx Fy Fz
O1 -1.523 -2.873 0.341 149.1 246.8 103.9
C2 -1.051 -1.753 0.625 -216.2 -222.4 -152.2
O3 -0.319 -1.485 1.684 -83.6 -236.5 5.7
C4 -1.473 -0.619 -0.301 207.9 40.6 91.9
O5 -1.309 0.722 0.193 -43.1 9.5 14.0
C6 -0.495 0.344 -0.887 86.9 -34.7 80.6
C7 1.000 0.412 -0.619 37.0 -87.0 -40.2
C8 1.577 1.553 0.099 -76.6 -5.1 30.6
O9 1.406 0.286 0.769 34.2 5.9 -94.4
H10 0.008 -0.618 1.619 89.2 221.4 -6.2
H11 -2.363 -0.809 -0.829 -85.8 -22.9 -45.7
H12 -0.748 0.784 -1.819 -32.5 30.2 -78.8
H13 1.663 -0.118 -1.368 -85.8 52.2 101.0
H14 0.871 2.282 0.498 36.9 8.9 -26.4
H15 2.599 1.857 -0.109 -17.6 -7.0 16.0

C[C@](N)(O)CBr:

Energy above the relaxed shape: 183.8 kJ/mol

atom x y z Fx Fy Fz
C1 -0.470 0.933 -1.113 -13.1 -15.7 -0.2
C2 0.170 0.122 -0.001 173.1 120.2 -37.6
N3 -0.043 0.791 1.257 -16.1 -36.5 -2.2
O4 1.539 -0.007 -0.369 169.5 116.0 -31.0
C5 -0.181 -1.272 -0.041 -798.4 21.4 415.3
Br6 0.339 -2.405 1.375 91.1 -43.4 34.0
H7 -0.314 0.448 -2.073 0.2 0.4 -1.0
H8 -1.534 1.056 -0.926 2.1 -3.7 0.8
H9 -0.004 1.917 -1.147 3.7 -3.7 4.1
H10 0.340 0.247 2.020 -0.7 0.9 1.9
H11 0.431 1.685 1.248 -1.4 -4.7 -8.7
H12 1.955 -0.605 0.261 6.0 9.0 -2.0
H13 -0.376 -1.762 -0.903 59.1 -126.6 -271.2
H14 -1.538 -1.169 0.327 324.8 -33.8 -102.3

F/C(=C/Br)C1CC1:

Energy above the relaxed shape: 102.9 kJ/mol

atom x y z Fx Fy Fz
F1 -0.160 -2.021 0.708 0.7 3.2 2.8
C2 0.178 -1.119 -0.240 -9.5 -37.4 5.3
C3 0.192 -1.548 -1.498 -87.2 -397.7 -140.8
Br4 0.634 -0.395 -2.906 -3.9 -12.9 6.1
C5 0.509 0.226 0.263 1.6 5.2 -7.0
C6 -0.513 1.331 0.140 2.2 -2.4 0.9
C7 -0.196 0.747 1.482 -1.7 0.6 1.9
H8 -0.105 -2.868 -1.858 98.6 441.8 132.6
H9 1.541 0.517 0.124 -0.3 -0.2 0.5
H10 -0.145 2.316 -0.097 0.0 1.0 0.1
H11 -1.458 1.070 -0.312 -0.9 -0.1 -0.7
H12 -0.930 0.099 1.936 0.7 0.8 -0.5
H13 0.385 1.337 2.173 -0.4 -1.8 -1.2

CS(=O)(=O)/C=C/C(=O)OCCF:

Energy above the relaxed shape: 36.5 kJ/mol

atom x y z Fx Fy Fz
C1 -3.479 -1.285 -1.298 19.6 -187.5 -84.0
S2 -2.485 -2.011 -0.053 114.6 13.6 49.4
O3 -2.354 -3.419 -0.272 -25.6 1.5 -29.4
O4 -2.911 -1.537 1.225 -26.1 18.4 6.7
C5 -0.896 -1.313 -0.393 65.4 26.9 -20.4
C6 -0.271 -0.501 0.468 -84.8 -9.3 51.0
C7 1.104 0.038 0.244 -215.1 -244.1 -308.1
O8 1.680 -0.208 -0.791 82.6 21.6 -15.2
O9 1.489 0.750 1.202 173.2 235.4 303.3
C10 2.823 1.339 1.105 -95.8 1.1 -114.4
C11 2.805 2.546 0.185 -75.5 -0.8 218.0
F12 2.090 3.549 0.860 25.0 -7.9 -43.9
H13 -4.450 -1.743 -1.130 -16.8 12.4 -22.8
H14 -3.496 -0.246 -1.198 -9.0 150.3 32.0
H15 -3.060 -1.571 -2.282 -35.1 6.2 53.6
H16 -0.411 -1.606 -1.322 -15.4 -7.9 14.5
H17 -0.793 -0.204 1.372 10.8 -6.9 1.2
H18 3.120 1.589 2.110 -2.2 7.8 16.2
H19 3.453 0.608 0.646 54.4 -55.0 -1.8
H20 2.322 2.366 -0.744 -20.8 -22.1 -68.2
H21 3.816 2.861 0.090 76.6 46.2 -37.5

O=C(O)CCOC(=O)/C=C\c1cccs1:

Energy above the relaxed shape: 48.1 kJ/mol

atom x y z Fx Fy Fz
O1 2.885 -3.448 -2.118 123.6 -74.0 31.4
C2 1.765 -3.179 -2.398 -130.4 228.7 -14.5
O3 0.896 -3.970 -3.000 71.5 -285.7 -66.7
C4 1.120 -1.803 -2.175 174.7 -58.7 48.8
C5 2.133 -0.902 -1.455 51.4 -40.7 -88.5
O6 1.576 0.383 -1.343 -29.7 87.3 24.1
C7 0.679 0.560 -0.332 146.4 355.5 -290.0
O8 0.361 -0.266 0.407 -127.2 -383.5 302.6
C9 0.244 1.953 -0.328 -142.2 191.3 103.8
C10 -0.666 2.592 0.531 179.0 -168.8 -166.1
C11 -1.458 2.108 1.628 -2.1 67.4 -14.4
C12 -1.628 0.894 2.236 86.8 -71.9 -58.9
C13 -2.514 0.907 3.304 -57.6 87.1 22.2
C14 -3.045 2.151 3.531 -16.9 65.0 -20.2
S15 -2.427 3.300 2.405 -40.5 -19.1 51.3
H16 1.390 -4.850 -3.145 -108.0 166.3 23.2
H17 0.253 -1.937 -1.558 -49.9 3.7 16.3
H18 0.853 -1.369 -3.122 -23.3 6.6 -38.4
H19 3.081 -0.741 -2.047 -105.4 -47.3 67.9
H20 2.349 -1.314 -0.472 18.6 4.7 -3.8
H21 0.697 2.620 -1.062 -7.8 -40.9 12.3
H22 -0.775 3.630 0.273 -17.7 30.6 18.9
H23 -1.074 0.034 1.902 -8.8 -8.6 3.1
H24 -2.796 0.060 3.867 -13.0 -72.8 46.9
H25 -3.798 2.475 4.245 28.8 -22.1 -11.6